**Conformers, computed (isolated molecules, atoms numbered as in the SMILES, hydrogens last, from a machine-learned potential, ±0.4 kJ/mol)**

C/N=C(/S)COC(C)=O:

conformer	shape	relative energy (kJ/mol)
1	N2-C3-S4-H13 1°; N2-C3-C5-O6 -159°; C3-C5-O6-C7 77°; C5-O6-C7-C8 -175°	0.00
2	N2-C3-S4-H13 -9°; N2-C3-C5-O6 -50°; C3-C5-O6-C7 -75°; C5-O6-C7-C8 180°	6.13
3	N2-C3-S4-H13 170°; N2-C3-C5-O6 -85°; C3-C5-O6-C7 -95°; C5-O6-C7-C8 -180°	7.34
4	N2-C3-S4-H13 1°; N2-C3-C5-O6 -76°; C3-C5-O6-C7 178°; C5-O6-C7-C8 179°	7.58
5	N2-C3-S4-H13 179°; N2-C3-C5-O6 -173°; C3-C5-O6-C7 -180°; C5-O6-C7-C8 -179°	7.78

C/N=C(/S)COC(F)(F)F:

conformer	shape	relative energy (kJ/mol)
1	N2-C3-S4-H14 -3°; N2-C3-C5-O6 -63°; C3-C5-O6-C7 173°; C5-O6-C7-F8 58°	0.00
2	N2-C3-S4-H14 1°; N2-C3-C5-O6 173°; C3-C5-O6-C7 -104°; C5-O6-C7-F8 -65°	0.91
3	N2-C3-S4-H14 -4°; N2-C3-C5-O6 -54°; C3-C5-O6-C7 -85°; C5-O6-C7-F8 59°	1.65
4	N2-C3-S4-H14 179°; N2-C3-C5-O6 180°; C3-C5-O6-C7 180°; C5-O6-C7-F8 180°	2.91
5	N2-C3-S4-H14 170°; N2-C3-C5-O6 -135°; C3-C5-O6-C7 -170°; C5-O6-C7-F8 -57°	4.88

C/N=C(/S)CSC:

conformer	shape	relative energy (kJ/mol)
1	N2-C3-S4-H11 0°; N2-C3-C5-S6 69°; C3-C5-S6-C7 62°	0.00
2	N2-C3-S4-H11 167°; N2-C3-C5-S6 -123°; C3-C5-S6-C7 54°	1.38
3	N2-C3-S4-H11 2°; N2-C3-C5-S6 -86°; C3-C5-S6-C7 177°	5.61
4	N2-C3-S4-H11 179°; N2-C3-C5-S6 -71°; C3-C5-S6-C7 -65°	6.99
5	N2-C3-S4-H11 168°; N2-C3-C5-S6 -101°; C3-C5-S6-C7 -179°	9.64

C/N=C(\S)CSC:

conformer	shape	relative energy (kJ/mol)
1	N2-C3-S4-H11 -166°; N2-C3-C5-S6 126°; C3-C5-S6-C7 -56°	0.00
2	N2-C3-S4-H11 -18°; N2-C3-C5-S6 -126°; C3-C5-S6-C7 60°	7.63
3	N2-C3-S4-H11 -172°; N2-C3-C5-S6 124°; C3-C5-S6-C7 176°	10.90
4	N2-C3-S4-H11 174°; N2-C3-C5-S6 95°; C3-C5-S6-C7 82°	15.71
5	N2-C3-S4-H11 12°; N2-C3-C5-S6 122°; C3-C5-S6-C7 173°	18.25